Heats of reaction (computed, isolated molecules, 298.15 K, from a machine-learned potential, ±0.6 kcal/mol):

reaction: type | reaction enthalpy (kcal/mol) | Gibbs energy of reaction (kcal/mol) | log10 K
C#COC(=O)CC(=O)O -> C#COC(C)=O + O=C=O: loss of carbon dioxide | -11.9 | -22.7 | 16.6
C#COC(=O)CC(=O)O + CN -> C#COC(=O)CC(=O)NC + O: condensation of the acid with methylamine | -10.0 | -9.2 | 6.7
C#COC(=O)CC(=O)O + C -> C#COC=O + CCC(=O)O: exchange of groups with methane | 5.4 | 3.4 | -2.5
C#COC(=O)CC(=O)O + O -> C#CO + O=C(O)CC(=O)O: hydrolysis of the C(=O)-O bond | -4.5 | -5.0 | 3.6
C=COC(=O)CC(=O)O + C -> C=COC(=O)CC + O=CO: exchange of groups with methane | 5.4 | 3.0 | -2.2
C=COC(=O)CC(=O)O + Br -> CC(Br)OC(=O)CC(=O)O: addition of hydrogen bromide to the C=C bond | -18.9 | -8.1 | 6.0
C=COC(=O)CC(=O)O + O -> C=CO + O=C(O)CC(=O)O: hydrolysis of the C(=O)-O bond | -0.2 | -1.2 | 0.9
C=COC(=O)CC(=O)O + Br -> O=C(O)CC(=O)OCCBr: addition of hydrogen bromide to the C=C bond | -16.8 | -6.2 | 4.5
CSOC(=O)CC(=O)O + C -> CC(=O)O + CSOC(C)=O: exchange of groups with methane | -1.1 | -4.1 | 3.0
CSOC(=O)CC(=O)O + CN -> CNC(=O)CC(=O)OSC + O: condensation of the acid with methylamine | -9.1 | -8.2 | 6.0
CSOC(=O)CC(=O)O + ClCl -> CSOC(=O)C(Cl)C(=O)O + Cl: chlorination of a saturated carbon | -20.9 | -20.2 | 14.8
CSOC(=O)CC(=O)O + C -> CCC(=O)O + CSOC=O: exchange of groups with methane | 6.2 | 4.1 | -3.0